# Bond dissociation enthalpies (computed, isolated molecules, 298.15 K, some bonds left out, ±2 kJ/mol)

## CN=NCCF

bond: radicals formed, bond dissociation enthalpy (kJ/mol)
- C-N: [CH3] + [N]=NCCF, 227.0
- C-N: CN=[N] + [CH2]CF, 226.8
- C-C: [CH2]N=NC + [CH2]F, 333.0
- C-F: [CH2]CN=NC + [F], 471.5
- C-H: [CH2]N=NCCF + [H], 372.5
- C-H: CN=N[CH]CF + [H], 366.4
- C-H: CN=NC[CH]F + [H], 418.4

## CSc1cc(Br)cc(S(C)(=O)=O)n1

- C-S: [CH3] + CS(=O)(=O)c1cc(Br)cc([S])n1, 316.8
- C-S: C[S] + CS(=O)(=O)c1cc(Br)c[c]n1, 361.0
- C-Br: CSc1c[c]cc(S(C)(=O)=O)n1 + [Br], 338.1
- C-S: CSc1cc(Br)c[c]n1 + C[S](=O)=O, 319.3
- C-S: CSc1cc(Br)cc([S](=O)=O)n1 + [CH3], 305.1
- C-H: [CH2]Sc1cc(Br)cc(S(C)(=O)=O)n1 + [H], 399.0
- C-H: CSc1[c]c(Br)cc(S(C)(=O)=O)n1 + [H], 482.7
- C-H: CSc1cc(Br)[c]c(S(C)(=O)=O)n1 + [H], 493.4
- C-H: [CH2]S(=O)(=O)c1cc(Br)cc(SC)n1 + [H], 438.5

## c1ccc(CC2CC2Oc2ccccc2)cc1

- C-C: [c]1ccccc1 + [CH2]C1CC1Oc1ccccc1, 421.2
- C-C: [CH2]c1ccccc1 + [CH]1CC1Oc1ccccc1, 368.7
- C-O: [CH]1CC1Cc1ccccc1 + [O]c1ccccc1, 323.8
- C-H: [c]1ccc(CC2CC2Oc2ccccc2)cc1 + [H], 472.4
- C-H: [c]1cccc(CC2CC2Oc2ccccc2)c1 + [H], 471.2
- C-H: [c]1ccccc1CC1CC1Oc1ccccc1 + [H], 470.9
- C-H: [CH](c1ccccc1)C1CC1Oc1ccccc1 + [H], 364.4
- C-H: c1ccc(C[C]2CC2Oc2ccccc2)cc1 + [H], 444.4
- C-H: [CH]1C(Cc2ccccc2)C1Oc1ccccc1 + [H], 456.2
- C-H: c1ccc(CC2C[C]2Oc2ccccc2)cc1 + [H], 434.5
- C-H: [c]1ccccc1OC1CC1Cc1ccccc1 + [H], 471.7
- C-H: [c]1cccc(OC2CC2Cc2ccccc2)c1 + [H], 470.6
- C-H: [c]1ccc(OC2CC2Cc2ccccc2)cc1 + [H], 474.8